## Conformers (calculated, gas phase, atoms numbered as in the SMILES, hydrogens last, machine-learned potential, ±0.4 kJ/mol)

### C[C@@H](c1nnn[nH]1)N1Cc2nnncc21

conformer  shape                                 energy above the lowest (kJ/mol)
1          C1-C2-C3-N4 -95°; C1-C2-N8-C9 166°    0.0
2          C1-C2-C3-N4 -96°; C1-C2-N8-C9 65°     0.4
3          C1-C2-C3-N4 -26°; C1-C2-N8-C9 65°     1.3
4          C1-C2-C3-N4 -122°; C1-C2-N8-C9 -175°  3.4
5          C1-C2-C3-N4 10°; C1-C2-N8-C9 -74°     4.3

### C[C@@H](c1nnnn1C#N)[C@@H](N)C(F)(F)F

conformer  shape                                                                           energy above the lowest (kJ/mol)
1          C1-C2-C3-N4 -135°; C1-C2-C10-N11 -63°; C2-C10-N11-H21 75°; C2-C10-C12-F13 168°  0.0
2          C1-C2-C3-N4 60°; C1-C2-C10-N11 50°; C2-C10-N11-H21 70°; C2-C10-C12-F13 57°      3.3
3          C1-C2-C3-N4 103°; C1-C2-C10-N11 -48°; C2-C10-N11-H21 176°; C2-C10-C12-F13 -65°  4.5
4          C1-C2-C3-N4 108°; C1-C2-C10-N11 -53°; C2-C10-N11-H21 -64°; C2-C10-C12-F13 -76°  6.1
5          C1-C2-C3-N4 66°; C1-C2-C10-N11 46°; C2-C10-N11-H21 -71°; C2-C10-C12-F13 48°     10.1

### C[C@@H](c1nnnn1C#N)[C@H](N)C(F)(F)F

conformer  shape                                                                           energy above the lowest (kJ/mol)
1          C1-C2-C3-N4 40°; C1-C2-C10-N11 179°; C2-C10-N11-H21 -70°; C2-C10-C12-F13 50°    0.0
2          C1-C2-C3-N4 61°; C1-C2-C10-N11 -60°; C2-C10-N11-H21 180°; C2-C10-C12-F13 -176°  0.8
3          C1-C2-C3-N4 56°; C1-C2-C10-N11 -61°; C2-C10-N11-H21 -44°; C2-C10-C12-F13 -47°   6.3
4          C1-C2-C3-N4 103°; C1-C2-C10-N11 179°; C2-C10-N11-H21 74°; C2-C10-C12-F13 167°   7.3
5          C1-C2-C3-N4 100°; C1-C2-C10-N11 -179°; C2-C10-N11-H21 74°; C2-C10-C12-F13 -63°  14.1